**Enthalpies of isomers, computed (isolated molecules, 298.15 K)**

C8H14 (±0.8 kJ/mol):

| isomer | ΔH relative to the lowest isomer listed (kJ/mol) |
| --- | --- |
| CC/C=C(\C)C1CC1 | 0 |
| CC/C=C(/C)C1CC1 | 2 |

C10H8BrF3 (±1 kJ/mol):

| isomer | ΔH relative to the lowest isomer listed (kJ/mol) |
| --- | --- |
| FC(F)(F)c1ccc(/C=C/CBr)cc1 | 0 |
| FC(F)(F)c1ccc(/C=C\CBr)cc1 | 5 |

C5H2F4S (±1.9 kJ/mol):

| isomer | ΔH relative to the lowest isomer listed (kJ/mol) |
| --- | --- |
| Fc1cscc1C(F)(F)F | 0 |
| Fc1ccc(C(F)(F)F)s1 | 16 |
| Fc1sccc1C(F)(F)F | 17 |

C6H13NO2 (±0.8 kJ/mol):

| isomer | ΔH relative to the lowest isomer listed (kJ/mol) |
| --- | --- |
| N[C@@H]1CCC[C@H](CO)O1 | 0 |
| N[C@@H]1CCC[C@@H](CO)O1 | 11 |

C18H20ClN3OS (±1.4 kJ/mol):

| isomer | ΔH relative to the lowest isomer listed (kJ/mol) |
| --- | --- |
| C[C@@H]1CC[C@@H]2C[C@@H](COc3cc4c(Cl)csc4c(C#N)n3)C[C@@H]2N1 | 0 |
| C[C@@H]1CC[C@@H]2C[C@H](COc3cc4c(Cl)csc4c(C#N)n3)C[C@@H]2N1 | 1 |
| C[C@@H]1CC[C@@H]2C[C@H](COc3cc4c(Cl)csc4c(C#N)n3)C[C@H]2N1 | 16 |
| C[C@@H]1CC[C@@H]2C[C@@H](COc3cc4c(Cl)csc4c(C#N)n3)C[C@H]2N1 | 16 |

C8H13NO (±1.9 kJ/mol):

| isomer | ΔH relative to the lowest isomer listed (kJ/mol) |
| --- | --- |
| C=C(C)/C=C/C(=O)CCN | 0 |
| CO/C=C/C=C/C=C/CN | 99 |

C6H9FO2 (±0.8 kJ/mol):

| isomer | ΔH relative to the lowest isomer listed (kJ/mol) |
| --- | --- |
| COCC(=O)/C=C/CF | 0 |
| COCC(=O)/C=C\CF | 1 |

C10H17FN3O2P (±1.1 kJ/mol):

| isomer | ΔH relative to the lowest isomer listed (kJ/mol) |
| --- | --- |
| C[P@@](CCO)C[C@](C)(CO)c1cnnnc1F | 0 |
| C[P@@](CCO)C[C@@](C)(CO)c1cnnnc1F | 5 |